Proton affinities, computed (gas phase, 298.15 K, machine-learned potential, ±1.9 kJ/mol)

**SC1CCCCC1 (mercaptocyclohexane)**

ion formed	atom	proton affinity (kJ/mol)
[SH2+]C1CCCCC1	S	816

**C=CCCCCC(C)=O**

ion formed	atom	proton affinity (kJ/mol)
C=CCCCCC(C)=[OH+]	O	837

**O=C(O)C1=NOCC1**

ion formed	atom	proton affinity (kJ/mol)
O=C(O)C1=[NH+]OCC1	N	835
OC(=[OH+])C1=NOCC1	O	812
O=C(O)C1=N[OH+]CC1	O	753
O=C([OH2+])C1=NOCC1	O	729

**N=CC=CC1CCC1**

ion formed	atom	proton affinity (kJ/mol)
[NH2+]=CC=CC1CCC1	N	952